## Computed tautomers (gas phase, 298.15 K, ±0.6 kcal/mol)

{"tautomer_a": "C=C(O)c1cc(C(C)C)ccn1", "tautomer_b": "CC(=O)c1cc(C(C)C)ccn1", "delta_h_a_to_b_kcal_per_mol": -8.3, "delta_g_a_to_b_kcal_per_mol": -9.1, "b_at_equilibrium": ">99"}
{"tautomer_a": "CS(=O)(=O)C=C(O)c1cccc(S(C)(=O)=O)c1", "tautomer_b": "CS(=O)(=O)CC(=O)c1cccc(S(C)(=O)=O)c1", "delta_h_a_to_b_kcal_per_mol": -4.2, "delta_g_a_to_b_kcal_per_mol": -4.4, "b_at_equilibrium": ">99"}
{"tautomer_a": "C=C(O)c1cccc(C=CCC(C)C)c1", "tautomer_b": "CC(=O)c1cccc(C=CCC(C)C)c1", "delta_h_a_to_b_kcal_per_mol": -12.5, "delta_g_a_to_b_kcal_per_mol": -12.9, "b_at_equilibrium": ">99"}
{"tautomer_a": "CN(CC1CC1)C(O)C=S", "tautomer_b": "CN(CC1CC1)C(=O)CS", "delta_h_a_to_b_kcal_per_mol": -27.5, "delta_g_a_to_b_kcal_per_mol": -28.3, "b_at_equilibrium": ">99"}
{"tautomer_a": "CN(CC1CC1)C(O)=CS", "tautomer_b": "CN(CC1CC1)C(=O)CS", "delta_h_a_to_b_kcal_per_mol": -16.7, "delta_g_a_to_b_kcal_per_mol": -17.7, "b_at_equilibrium": ">99"}
{"tautomer_a": "O=C(C=[N+]([O-])O)c1cccc(CO)c1", "tautomer_b": "O=C(C[N+](=O)[O-])c1cccc(CO)c1", "delta_h_a_to_b_kcal_per_mol": -2.8, "delta_g_a_to_b_kcal_per_mol": -3.8, "b_at_equilibrium": ">99"}
{"tautomer_a": "[O-][N+](O)=C=C(O)c1cccc(CO)c1", "tautomer_b": "O=C(C[N+](=O)[O-])c1cccc(CO)c1", "delta_h_a_to_b_kcal_per_mol": -47.1, "delta_g_a_to_b_kcal_per_mol": -46.4, "b_at_equilibrium": ">99"}
{"tautomer_a": "O=[N+]([O-])C=C(O)c1cccc(CO)c1", "tautomer_b": "O=C(C[N+](=O)[O-])c1cccc(CO)c1", "delta_h_a_to_b_kcal_per_mol": 0.6, "delta_g_a_to_b_kcal_per_mol": -0.4, "b_at_equilibrium": 66}
{"tautomer_a": "COCC(CC=CO)C1CC1", "tautomer_b": "COCC(CCC=O)C1CC1", "delta_h_a_to_b_kcal_per_mol": -9.3, "delta_g_a_to_b_kcal_per_mol": -9.8, "b_at_equilibrium": ">99"}